A relaxed molecule, computed positions (Å). Atoms in the order of the SMILES, hydrogens last

CC(=O)CC1=CCC[C@H]1P(C)C:

Positions:
C1 1.26 -1.50 3.11
C2 0.67 -1.71 1.74
O3 -0.45 -2.14 1.59
C4 1.57 -1.39 0.56
C5 0.84 -0.84 -0.62
C6 0.25 -1.53 -1.59
C7 -0.51 -0.65 -2.54
C8 -0.06 0.77 -2.16
C9 0.57 0.64 -0.75
P10 -0.42 1.24 0.71
C11 -2.07 0.56 0.33
C12 -0.66 3.00 0.24
H13 0.62 -1.91 3.87
H14 1.37 -0.42 3.26
H15 2.26 -1.94 3.16
H16 2.05 -2.34 0.29
H17 2.36 -0.71 0.88
H18 0.26 -2.61 -1.66
H19 -1.59 -0.79 -2.41
H20 -0.30 -0.88 -3.59
H21 0.71 1.10 -2.85
H22 -0.87 1.49 -2.20
H23 1.51 1.21 -0.68
H24 -2.44 0.87 -0.65
H25 -2.03 -0.53 0.38
H26 -2.78 0.90 1.09
H27 -1.11 3.11 -0.75
H28 -1.32 3.47 0.97
H29 0.29 3.52 0.27